**Calculated isomers (gas phase, 298.15 K, ±4 kJ/mol)**

**C14H9N5O**

{"isomer": "C(#Cc1ccnc(Nc2nnon2)c1)c1ccccc1", "enthalpy_above_the_lowest_of_these_kj_per_mol": 287}
{"isomer": "c1ccc(Oc2nc3cc4nncnc4cc3[nH]2)cc1", "enthalpy_above_the_lowest_of_these_kj_per_mol": 0}

**C20H26N2S**

{"isomer": "CC(C)(C)NNc1cccc2c(S[C@@]34CC[C@@H]3CC4)cccc12", "enthalpy_above_the_lowest_of_these_kj_per_mol": 198}
{"isomer": "c1cc(S[C@H]2CCCCC[C@H]3CCCN[C@H]32)c2cnccc2c1", "enthalpy_above_the_lowest_of_these_kj_per_mol": 0}